Geometry, calculated (isolated molecules, Å, at the energy minimum)

C#C[C@H]1CO[C@@H](C(C)C)C1, C9H14O

Rotational constants (GHz): 3.002, 0.730, 0.626

24
C#C[C@H]1CO[C@@H](C(C)C)C1 C9H14O
C -1.7682 3.5776 1.7753
C -1.1828 2.5264 1.6973
C -0.4981 1.2463 1.5826
C -1.4384 0.0437 1.5344
O -0.6588 -1.0114 0.9968
C 0.4195 -0.4752 0.2111
C 0.3909 -1.0599 -1.1920
C 1.5201 -0.4745 -2.0322
C 0.4861 -2.5786 -1.1421
C 0.2654 1.0433 0.2719
H -2.2788 4.5050 1.8514
H 0.1869 1.1230 2.4239
H -1.8035 -0.2586 2.5135
H -2.2926 0.2682 0.8881
H 1.3549 -0.7799 0.6964
H -0.5700 -0.7787 -1.6348
H 1.5226 -0.9138 -3.0290
H 1.4331 0.6060 -2.1416
H 2.4870 -0.6910 -1.5729
H 1.4431 -2.8822 -0.7128
H 0.4204 -3.0027 -2.1440
H -0.3089 -2.9999 -0.5315
H 1.2171 1.5683 0.2494
H -0.3469 1.3985 -0.5594

C#C[C@H]1CO[C@@H](C(F)(F)F)C1, C7H7F3O

Rotational constants (GHz): 2.384, 0.665, 0.613

18
C#C[C@H]1CO[C@@H](C(F)(F)F)C1 C7H7F3O
C -0.1931 -2.1552 2.7148
C 0.0665 -1.1940 2.0360
C 0.3843 -0.0513 1.1918
C 1.4311 -0.3414 0.1191
O 1.2956 0.7436 -0.7915
C -0.0692 1.1151 -0.8487
C -0.6480 0.7000 -2.1880
F -0.5475 -0.6174 -2.3892
F -0.0342 1.3093 -3.1996
F -1.9480 1.0212 -2.2487
C -0.7863 0.4351 0.3255
H -0.4231 -2.9969 3.3195
H 0.7469 0.7705 1.8110
H 2.4515 -0.3370 0.4902
H 1.2202 -1.2947 -0.3713
H -0.1301 2.2026 -0.8083
H -1.3649 -0.4213 -0.0157
H -1.4515 1.1117 0.8529

C#C[C@H]1CO[C@H](C)C1, C7H10O

Rotational constants (GHz): 5.194, 1.264, 1.096

18
C#C[C@H]1CO[C@H](C)C1 C7H10O
C 3.3489 -1.0845 0.1033
C 2.2798 -0.6672 -0.2668
C 0.9776 -0.1775 -0.7002
C -0.0746 -1.2913 -0.8480
O -1.3100 -0.6386 -0.6540
C -1.1115 0.1998 0.4812
C -2.2288 1.2081 0.5506
C 0.2932 0.7930 0.2945
H 4.2942 -1.4422 0.4271
H 1.0929 0.3174 -1.6641
H -0.0768 -1.7577 -1.8290
H 0.0843 -2.0568 -0.0805
H -1.1177 -0.4328 1.3779
H -2.2238 1.8306 -0.3433
H -2.1051 1.8480 1.4235
H -3.1918 0.7066 0.6217
H 0.8350 0.8507 1.2355
H 0.2341 1.7942 -0.1292

C#C[C@H]1CO[C@H](C2CC2)C1, C9H12O

Rotational constants (GHz): 3.635, 0.695, 0.624

22
C#C[C@H]1CO[C@H](C2CC2)C1 C9H12O
C -3.5738 2.1018 0.7185
C -2.8160 1.3191 0.2016
C -1.8769 0.4027 -0.4321
C -0.9350 1.0997 -1.4289
O 0.2073 0.2737 -1.4751
C 0.4923 -0.0469 -0.1153
C 1.4220 -1.2113 -0.0552
C 2.3222 -1.3401 1.1421
C 2.8949 -0.9738 -0.1984
C -0.8814 -0.2767 0.5391
H -4.2471 2.7840 1.1744
H -2.4380 -0.3632 -0.9664
H -1.3468 1.1813 -2.4307
H -0.6774 2.0985 -1.0585
H 0.9771 0.8221 0.3518
H 1.0252 -2.1264 -0.4744
H 2.5145 -2.3299 1.5246
H 2.2659 -0.5655 1.8931
H 3.2143 0.0469 -0.3473
H 3.4782 -1.7158 -0.7205
H -0.9290 0.1608 1.5332
H -1.0926 -1.3410 0.6242

C#C[C@H]1CO[C@@H](C2CC2)C1, C9H12O

Rotational constants (GHz): 3.398, 0.747, 0.721

22
C#C[C@H]1CO[C@@H](C2CC2)C1 C9H12O
C -2.3169 3.3461 -0.0471
C -1.4045 2.6179 -0.3481
C -0.3050 1.7228 -0.6798
C 0.6558 1.4718 0.4812
O 1.3611 0.2930 0.1280
C 0.5732 -0.4951 -0.7783
C 0.3524 -1.8784 -0.2281
C 0.1020 -2.0639 1.2386
C 1.3968 -2.5306 0.6253
C -0.7234 0.2845 -0.9961
H -3.1200 3.9892 0.2134
H 0.2592 2.1324 -1.5199
H 0.0877 1.3268 1.4058
H 1.3763 2.2730 0.6279
H 1.1382 -0.5646 -1.7127
H -0.1970 -2.5267 -0.8991
H -0.6190 -2.8065 1.5432
H 0.1553 -1.1840 1.8621
H 1.5541 -3.5920 0.5115
H 2.2747 -1.9456 0.8510
H -1.1223 0.1672 -2.0008
H -1.4788 -0.0371 -0.2780

C#C[C@H]1CO[C@H](C=[N+]=[N-])C1, C7H8N2O

Rotational constants (GHz): 4.058, 0.627, 0.595

18
C#C[C@H]1CO[C@H](C=[N+]=[N-])C1 C7H8N2O
C 0.4842 2.8771 -2.0866
C 0.2829 2.2051 -1.1059
C 0.0138 1.3707 0.0583
C -1.3898 0.7319 0.0228
O -1.2560 -0.4796 0.7364
C -0.0316 -1.0492 0.2550
C 0.4304 -2.1466 1.1340
N 0.0365 -3.3616 0.8829
N -0.2823 -4.4227 0.6303
C 0.9401 0.1371 0.1864
H 0.6682 3.4733 -2.9453
H 0.0986 1.9810 0.9563
H -2.1518 1.3364 0.5056
H -1.6813 0.5392 -1.0154
H -0.2123 -1.4402 -0.7535
H 0.9003 -1.9938 2.0907
H 1.6236 0.0468 -0.6535
H 1.5264 0.1951 1.1015